Electron affinities of radicals (calculated, isolated molecules, 298.15 K, machine-learned potential, ±0.019 eV)

radical: anion, electron affinity (eV)
[O]c1csc(Cl)n1: [O-]c1csc(Cl)n1, 2.495